# Bond dissociation enthalpies, calculated (gas phase, 298.15 K, some bonds left out, ±0.5 kcal/mol)

## O=P(O)(O)OCC(O)CC(F)(F)F

bond: radicals formed | bond dissociation enthalpy (kcal/mol)
O-P: O=[P](O)OCC(O)CC(F)(F)F + hydroxyl radical, [OH] | 123.4
O-P: O=[P](O)O + [O]CC(O)CC(F)(F)F | 114.3
C-O: [O]P(=O)(O)O + [CH2]C(O)CC(F)(F)F | 96.0
C-C: [CH2]OP(=O)(O)O + O[CH]CC(F)(F)F | 88.9
C-O: O=P(O)(O)OC[CH]CC(F)(F)F + hydroxyl radical, [OH] | 97.1
C-C: O=P(O)(O)OC[CH]O + [CH2]C(F)(F)F | 84.5
C-C: [CH2]C(O)COP(=O)(O)O + F[C](F)F | 98.4
C-F: O=P(O)(O)OCC(O)C[C](F)F + fluorine atom, [F] | 126.8
O-H: [O]P(=O)(O)OCC(O)CC(F)(F)F + hydrogen atom, [H] | 115.2
C-H: O=P(O)(O)O[CH]C(O)CC(F)(F)F + hydrogen atom, [H] | 99.8
C-H: O=P(O)(O)OC[C](O)CC(F)(F)F + hydrogen atom, [H] | 91.4
O-H: [O]C(COP(=O)(O)O)CC(F)(F)F + hydrogen atom, [H] | 108.5
C-H: O=P(O)(O)OCC(O)[CH]C(F)(F)F + hydrogen atom, [H] | 102.8

## CSCC(=O)C=C(O)C(C)=O

C-S: methyl radical, [CH3] + CC(=O)C(O)=CC(=O)C[S] | 75.4
C-S: C[S] + [CH2]C(=O)C=C(O)C(C)=O | 66.7
C-C: [CH2]SC + CC(=O)C(O)=C[C]=O | 81.5
C-C: CSC[C]=O + [CH]=C(O)C(C)=O | 104.2
C-O: CSCC(=O)C=[C]C(C)=O + hydroxyl radical, [OH] | 118.0
C-C: CSCC(=O)C=C(O)[C]=O + methyl radical, [CH3] | 88.9
C-H: [CH2]SCC(=O)C=C(O)C(C)=O + hydrogen atom, [H] | 94.6
C-H: CS[CH]C(=O)C=C(O)C(C)=O + hydrogen atom, [H] | 82.7
C-H: CSCC(=O)[C]=C(O)C(C)=O + hydrogen atom, [H] | 115.6
O-H: CSCC(=O)C=C([O])C(C)=O + hydrogen atom, [H] | 95.0
C-H: [CH2]C(=O)C(O)=CC(=O)CSC + hydrogen atom, [H] | 95.4

## C=CCC=NCCN

C-C: vinyl radical, [CH]=C + [CH2]C=NCCN | 89.1
C-C: allyl radical, [CH2]C=C + [CH]=NCCN | 75.7
C-N: C=CCC=[N] + [CH2]CN | 76.7
C-C: [CH2]N=CCC=C + [CH2]N | 72.2
C-N: [CH2]CN=CCC=C + amino radical, [NH2] | 87.2
C-H: [CH]=CCC=NCCN + hydrogen atom, [H] | 111.6
C-H: C=[C]CC=NCCN + hydrogen atom, [H] | 107.6
C-H: C=C[CH]C=NCCN + hydrogen atom, [H] | 79.6
C-H: C=CC[C]=NCCN + hydrogen atom, [H] | 97.4
C-H: C=CCC=N[CH]CN + hydrogen atom, [H] | 88.0
C-H: C=CCC=NC[CH]N + hydrogen atom, [H] | 93.1
N-H: C=CCC=NCC[NH] + hydrogen atom, [H] | 100.4